Computed conformers of CO[C@@](C)(C[N+](=O)[O-])O[C@@]1(S/C=C\[C@H]2CCCN2)CCOCNC1 (gas phase, atoms numbered as in the SMILES, hydrogens last, from a machine-learned potential, ±0.1 kcal/mol)

conformer: shape | relative energy (kcal/mol)
1: C1-O2-C3-C4 166°; O2-C3-C5-N6 173°; C3-C5-N6-O7 -109°; O2-C3-O9-C10 78°; C3-O9-C10-S11 -146°; hydrogen bond N18-H···O7 2.17 Å | 0.00
2: C1-O2-C3-C4 -61°; O2-C3-C5-N6 58°; C3-C5-N6-O7 -77°; O2-C3-O9-C10 34°; C3-O9-C10-S11 168° | 1.84
3: C1-O2-C3-C4 -176°; O2-C3-C5-N6 -58°; C3-C5-N6-O7 -89°; O2-C3-O9-C10 74°; C3-O9-C10-S11 76° | 2.62
4: C1-O2-C3-C4 53°; O2-C3-C5-N6 -61°; C3-C5-N6-O7 105°; O2-C3-O9-C10 -143°; C3-O9-C10-S11 -51° | 6.61
5: C1-O2-C3-C4 38°; O2-C3-C5-N6 172°; C3-C5-N6-O7 18°; O2-C3-O9-C10 -41°; C3-O9-C10-S11 77° | 7.08